Reaction enthalpies from bond strengths (computed, gas phase, 298.15 K, bond dissociation enthalpies in kJ/mol, machine-learned potential, ±2 kJ/mol)

CC(C)CC#CC(F)F + O -> OC#CC(F)F + CC(C)C; broken C-C in CC(C)CC#CC(F)F 535.7, O-H in O 496.4; formed C-O in OC#CC(F)F 520.7, C-H in CC(C)C 425.8; ΔH 1032.1 - 946.5 = 85.6 kJ/mol